Calculated reaction enthalpies from bond strengths (gas phase, 298.15 K, bond dissociation enthalpies in kJ/mol, ±2 kJ/mol)

CC(=O)OCC=[N+]=[N-] + chloromethane, CCl → methane, C + CC(=O)OC(Cl)C=[N+]=[N-]; broken H-C in CC(=O)OCC=[N+]=[N-] 323.2, C-Cl in chloromethane, CCl 349.7; formed H-C in methane, C 438.0, C-Cl in CC(=O)OC(Cl)C=[N+]=[N-] 248.5; ΔH 672.9 - 686.5 = -13.6 kJ/mol

COCC(C)CN + bromine, BrBr → COCC(C)CBr + NBr; broken C-N in COCC(C)CN 358.4, Br-Br in bromine, BrBr 192.5; formed C-Br in COCC(C)CBr 302.5, N-Br in NBr 217.8; ΔH 550.9 - 520.3 = 30.6 kJ/mol